Distorted molecules: computed positions (Å), relaxed positions (Å), forces (kcal/mol/Å, ±0.2) and work on the way back, half of force times distance (kcal/mol); atoms in the order of the SMILES, hydrogens last

C#CC[C@@H]1C[C@H]1/C=C\SC

22
positions, relaxed positions, forces, work
C 4.527 -1.300 1.757 4.523 -1.147 1.763 -382.7 124.8 -5.4 10.3
C 3.301 -0.855 1.734 3.354 -0.864 1.695 191.0 -62.9 -10.7 5.6
C 1.916 -0.593 1.520 1.933 -0.531 1.579 -41.9 8.7 93.1 2.7
C 1.413 -0.575 0.160 1.452 -0.570 0.147 -4.3 -238.3 87.5 -1.2
C 1.580 0.385 -0.637 1.632 0.634 -0.718 112.6 372.7 -217.7 58.1
C 0.206 0.210 -0.332 0.248 0.259 -0.232 -45.6 25.8 78.7 3.6
C -0.631 -0.456 -1.263 -0.721 -0.278 -1.196 -240.4 144.5 362.7 35.8
C -2.076 -0.230 -0.933 -2.053 -0.216 -1.083 89.0 -61.3 -112.1 9.0
S -2.860 0.606 0.360 -2.895 0.444 0.304 160.2 -59.7 79.5 -0.2
C -4.237 0.955 -0.261 -4.383 1.038 -0.519 -228.4 77.7 -225.4 49.0
H 5.396 -1.556 1.756 5.553 -1.395 1.828 221.7 -64.1 3.4 12.4
H 1.413 -1.312 2.262 1.351 -1.223 2.189 2.8 15.1 -33.5 1.8
H 1.617 0.392 1.969 1.765 0.468 1.986 11.9 -11.7 -6.6 0.4
H 1.641 -1.497 -0.474 1.538 -1.533 -0.338 -21.2 7.0 35.8 3.4
H 1.866 0.543 -1.739 1.843 0.484 -1.767 -4.0 -40.3 33.7 0.8
H 1.991 1.588 -0.381 2.098 1.502 -0.275 -21.3 -79.0 9.7 2.8
H -0.351 0.995 0.462 -0.168 0.871 0.557 41.0 -54.7 -49.1 4.8
H -0.385 -0.675 -2.062 -0.314 -0.778 -2.069 91.4 -101.9 -312.1 9.6
H -2.612 -0.697 -1.846 -2.687 -0.644 -1.851 -7.2 25.1 46.2 0.8
H -4.184 1.881 -1.216 -4.150 1.852 -1.201 3.3 -46.8 59.8 1.2
H -5.093 1.358 0.276 -5.052 1.399 0.257 16.6 -2.0 23.3 0.1
H -4.940 0.229 -1.077 -4.868 0.227 -1.057 55.4 21.0 58.9 2.6

Sum of the work: 213.2 kcal/mol. Energy above the relaxed shape: 207.5 kcal/mol

C[C@@H](O[N+](=O)[O-])c1ccc(Cl)cc1

21
positions, relaxed positions, forces, work
C -1.197 -1.861 1.213 -1.146 -1.882 1.217 94.2 -36.4 -48.3 2.7
C -1.280 -0.608 0.399 -1.271 -0.603 0.414 24.3 11.5 -13.0 0.0
O -1.815 0.382 1.379 -1.792 0.353 1.373 13.0 -25.5 11.8 0.5
N -2.234 1.518 0.844 -2.247 1.549 0.791 -9.1 108.0 -38.0 2.7
O -2.506 2.486 1.558 -2.534 2.379 1.605 6.4 -51.1 26.3 3.3
O -2.252 1.673 -0.365 -2.306 1.600 -0.411 3.3 -39.4 -10.7 1.6
C 0.078 -0.176 -0.241 0.038 -0.134 -0.159 -44.6 2.4 130.2 6.3
C 0.263 -0.170 -1.558 0.240 -0.134 -1.535 56.1 29.8 33.7 0.3
C 1.428 0.315 -2.038 1.458 0.257 -2.075 59.2 -10.3 -89.6 2.8
C 2.482 0.689 -1.207 2.474 0.663 -1.221 -64.2 -22.0 10.6 0.5
Cl 3.920 1.132 -1.840 3.994 1.161 -1.883 55.8 18.7 -23.0 2.8
C 2.277 0.638 0.157 2.290 0.683 0.155 -12.9 5.9 21.3 0.0
C 1.052 0.248 0.700 1.070 0.280 0.681 5.6 -5.1 -6.6 0.0
H -2.109 -2.107 1.586 -2.114 -2.183 1.611 -60.6 -23.2 21.7 1.3
H -0.720 -2.750 0.531 -0.763 -2.668 0.570 -33.7 49.3 34.6 3.4
H -0.486 -1.779 2.039 -0.451 -1.749 2.044 -2.6 5.4 -2.5 0.0
H -2.005 -0.688 -0.380 -2.002 -0.721 -0.384 -12.8 -1.9 -9.5 0.0
H -0.473 -0.421 -2.151 -0.566 -0.427 -2.195 -82.3 -31.5 -71.6 5.5
H 1.643 0.211 -3.191 1.618 0.264 -3.143 -10.8 13.6 55.5 1.8
H 3.049 0.972 0.804 3.093 1.011 0.800 15.3 3.7 10.6 0.4
H 0.903 0.261 1.832 0.918 0.302 1.752 0.4 -1.8 -43.6 1.7

Sum of the work: 37.8 kcal/mol. Energy above the relaxed shape: 37.3 kcal/mol